## Enthalpies of isomers, computed (isolated molecules, 298.15 K)

### C3H5BrO2 (±0.007 eV)

| isomer | ΔH relative to the lowest isomer listed (eV) |
| --- | --- |
| OO/C=C/CBr | 0.000 |
| OO/C=C\CBr | 0.043 |

### C14H11F4N3O3 (±0.015 eV)

| isomer | ΔH relative to the lowest isomer listed (eV) |
| --- | --- |
| CCOc1c[nH]cc1/C(F)=C/c1cnc(OC(F)(F)F)nc1C=O | 0.000 |
| CCOc1c[nH]cc1/C(F)=C\c1cnc(OC(F)(F)F)nc1C=O | 0.133 |

### C5H10N2O2S (±0.009 eV)

| isomer | ΔH relative to the lowest isomer listed (eV) |
| --- | --- |
| CC(=O)N[C@H]1C[N@]1[S@@](C)=O | 0.000 |
| CC(=O)N[C@H]1C[N@@]1[S@@](C)=O | 0.034 |
| CC(=O)N[C@H]1C[N@@]1[S@](C)=O | 0.037 |
| CC(=O)N[C@H]1C[N@]1[S@](C)=O | 0.076 |

### C11H16O5 (±0.011 eV)

| isomer | ΔH relative to the lowest isomer listed (eV) |
| --- | --- |
| COC(=O)[C@H](O)[C@H](C)OCCc1ccco1 | 0.000 |
| COC(=O)[C@H](O)[C@@H](C)OCCc1ccco1 | 0.029 |

### C15H18N2 (±0.03 eV)

| isomer | ΔH relative to the lowest isomer listed (eV) |
| --- | --- |
| C=Cc1c(C(C)C)cc(N)c2nccc(C)c12 | 0.000 |
| CN(C)[C@H](c1ccccc1)c1ccc(N)cc1 | 0.193 |
| CN(C)CNc1cccc(-c2ccccc2)c1 | 0.295 |
| CN(C)[C@H]1C=CCC[C@@H]1c1ccc(C#N)cc1 | 0.893 |

### C7H9NO (±0.008 eV)

| isomer | ΔH relative to the lowest isomer listed (eV) |
| --- | --- |
| CC#C/C=N/C[C@H]1CO1 | 0.000 |
| CC#C/C=N\C[C@H]1CO1 | 0.004 |